# Enthalpies of isomers (calculated, isolated molecules, 298.15 K)

## C7H8F3NO3 (±1 kJ/mol)

isomer	relative enthalpy (kJ/mol)
CC(=O)NCOC(=O)/C=C/C(F)(F)F	0.0
CC(=O)NCOC(=O)/C=C\C(F)(F)F	21.6

## C12H12ClNO2 (±1.1 kJ/mol)

isomer	relative enthalpy (kJ/mol)
CC(=O)CCC(=O)/N=C/c1ccc(Cl)cc1	0.0
CC(=O)CCC(=O)/N=C\c1ccc(Cl)cc1	9.8

## C6H7F3O3S (±1 kJ/mol)

isomer	relative enthalpy (kJ/mol)
C[S@](=O)COC(=O)/C=C/C(F)(F)F	0.0
C[S@](=O)COC(=O)/C=C\C(F)(F)F	19.4

## C6H11NO3 (±0.8 kJ/mol)

isomer	relative enthalpy (kJ/mol)
N[C@H]1C[C@@H](C(=O)CO)CO1	0.0
N[C@H]1C[C@H](C(=O)CO)CO1	2.6

## C6H13N3O (±1.9 kJ/mol)

isomer	relative enthalpy (kJ/mol)
CC(=O)NCC(=N)N(C)C	0.0
CC(=O)NC(=N)CN(C)C	8.3
CN(C)C[C@](N)(C#N)CO	91.3
CC(=O)N[C@H]1N[C@H]1N(C)C	102.1
CC(=O)N[N@]1C[C@@H]1N(C)C	211.3

## C5H10O2S (±0.8 kJ/mol)

isomer	relative enthalpy (kJ/mol)
C/C=C/[C@H](O)[S@@](C)=O	0.0
C/C=C/[C@H](O)[S@](C)=O	3.0
C/C=C\[C@H](O)[S@@](C)=O	4.7
C/C=C\[C@H](O)[S@](C)=O	9.8

## C10H11NO2 (±1 kJ/mol)

isomer	relative enthalpy (kJ/mol)
Cc1ccc(/C(CC=O)=N/O)cc1	0.0
Cc1ccc(/C(CC=O)=N\O)cc1	12.2

## C13H15FO3S (±1.2 kJ/mol)

isomer	relative enthalpy (kJ/mol)
C=C[C@H](OC/C=C/c1ccc(F)cc1)S(C)(=O)=O	0.0
C=C[C@H](OC/C=C\c1ccc(F)cc1)S(C)(=O)=O	9.6